# Calculated reaction enthalpies from bond strengths (isolated molecules, 298.15 K, bond dissociation enthalpies in kcal/mol, ±0.5 kcal/mol)

CN(C)CC(O)CN + N (ammonia) -> NN (hydrazine) + CC(O)CN(C)C: ΔH 26.7 kcal/mol
  broken: N-C in CN(C)CC(O)CN 87.6, N-H in N (ammonia) 107.2
  formed: N-N in NN (hydrazine) 65.4, C-H in CC(O)CN(C)C 102.7

Oc1ccccc1 (phenol) + BrBr (bromine) -> Br (hydrogen bromide) + Oc1ccc(Br)cc1: ΔH -10.1 kcal/mol
  broken: H-C in Oc1ccccc1 (phenol) 113.7, Br-Br in BrBr (bromine) 46.0
  formed: H-Br in Br (hydrogen bromide) 87.2, C-Br in Oc1ccc(Br)cc1 82.6